# Calculated reaction enthalpies from bond strengths (isolated molecules, 298.15 K, bond dissociation enthalpies in kJ/mol, ±2 kJ/mol)

BrCC=NCC1CC1 + N (ammonia) -> NBr + CC=NCC1CC1: ΔH 97.2 kJ/mol
  broken: Br-C in BrCC=NCC1CC1 247.7, N-H in N (ammonia) 448.6
  formed: Br-N in NBr 217.8, C-H in CC=NCC1CC1 381.3

C#CCC=NCC(=O)O + Cl (hydrogen chloride) -> C#CCl (chloroacetylene) + CC=NCC(=O)O: ΔH 60.8 kJ/mol
  broken: C-C in C#CCC=NCC(=O)O 469.4, Cl-H in Cl (hydrogen chloride) 431.1
  formed: C-Cl in C#CCl (chloroacetylene) 458.6, C-H in CC=NCC(=O)O 381.1

C#CCC=NCC=C + OO (hydrogen peroxide) -> C#CCC=NCC(=C)O + O (water): ΔH -297.8 kJ/mol
  broken: C-H in C#CCC=NCC=C 455.7, O-O in OO (hydrogen peroxide) 209.5
  formed: C-O in C#CCC=NCC(=C)O 466.6, H-O in O (water) 496.4

C#CCC=NCCO + N (ammonia) -> C#CCC=NCN + CO (methanol): ΔH 46.6 kJ/mol
  broken: C-C in C#CCC=NCCO 322.6, N-H in N (ammonia) 448.6
  formed: C-N in C#CCC=NCN 323.0, C-H in CO (methanol) 401.6

C#CCC=NCCl + C (methane) -> CC=NCCl + C#CC (propyne): ΔH -0.1 kJ/mol
  broken: C-C in C#CCC=NCCl 332.6, C-H in C (methane) 438.0
  formed: C-C in CC=NCCl 387.8, C-H in C#CC (propyne) 382.9